Enthalpies of homolysis (calculated, isolated molecules, 298.15 K, ±0.02 eV)

CN(C)c1cccc(P(C)(C)=O)c1

bond: radicals formed; enthalpy of homolysis (eV)
C-N: [CH3] (methyl radical) + C[N]c1cccc(P(C)(C)=O)c1; 3.071
C-N: C[N]C + CP(C)(=O)c1c[c]ccc1; 4.145
C-P: CN(C)c1c[c]ccc1 + C[P](C)=O; 4.244
C-P: CN(C)c1cccc([P](C)=O)c1 + [CH3] (methyl radical); 3.699
C-H: [CH2]N(C)c1cccc(P(C)(C)=O)c1 + [H] (hydrogen atom); 3.905
C-H: CN(C)c1[c]ccc(P(C)(C)=O)c1 + [H] (hydrogen atom); 4.831
C-H: CN(C)c1c[c]cc(P(C)(C)=O)c1 + [H] (hydrogen atom); 4.861
C-H: CN(C)c1cc[c]c(P(C)(C)=O)c1 + [H] (hydrogen atom); 4.888
C-H: [CH2]P(C)(=O)c1cccc(N(C)C)c1 + [H] (hydrogen atom); 4.459
C-H: CN(C)c1[c]c(P(C)(C)=O)ccc1 + [H] (hydrogen atom); 4.809

Cc1oc(Br)cc1C(F)(F)F

C-C: [CH3] (methyl radical) + FC(F)(F)c1[c]oc(Br)c1; 5.008
C-Br: Cc1o[c]cc1C(F)(F)F + [Br] (bromine atom); 3.736
C-C: Cc1[c]cc(Br)o1 + F[C](F)F; 5.050
C-F: Cc1oc(Br)cc1[C](F)F + [F] (fluorine atom); 5.233
C-H: [CH2]c1oc(Br)cc1C(F)(F)F + [H] (hydrogen atom); 3.776
C-H: Cc1oc(Br)[c]c1C(F)(F)F + [H] (hydrogen atom); 5.307